One bond to hydrogen stretched or pressed, calculated positions (Å) and forces (kcal/mol/Å, ±0.2). Atoms in the order of the SMILES, hydrogens last

molecule	bond	relaxed length (Å)	length (Å)	force on H, away from its neighbour (kcal/mol/Å)	energy above the relaxed shape (kcal/mol)
N#CC/C=C\C=C\c1ccccc1	C3–H15	1.092	1.003	85.3	3.4
CS(=O)(=O)c1ccc(CC#N)o1	C1–H15	1.088	1.002	86.9	3.5
OCC(CO)CCCl	O1–H9	0.962	0.847	204.4	10.3

N#CC/C=C\C=C\c1ccccc1:

atom x y z Fx Fy Fz
N1 -3.146 -4.709 0.986 0.0 -0.3 0.0
C2 -2.207 -4.266 0.479 -1.5 1.2 0.8
C3 -1.026 -3.700 -0.181 -46.6 61.1 23.4
C4 -1.406 -2.868 -1.375 -0.7 2.1 0.3
C5 -1.118 -1.568 -1.544 -0.2 -0.6 -0.4
C6 -0.414 -0.703 -0.620 0.0 -0.1 0.5
C7 -0.157 0.585 -0.909 0.1 0.6 -0.4
C8 0.534 1.556 -0.061 0.0 -0.8 0.6
C9 0.964 1.264 1.240 0.0 0.3 0.2
C10 1.615 2.221 2.002 0.3 0.2 -0.2
C11 1.853 3.493 1.484 -0.4 -0.2 -0.5
C12 1.430 3.797 0.195 0.0 -0.4 0.8
C13 0.776 2.836 -0.566 0.2 0.6 -0.6
H14 -0.468 -3.125 0.553 -0.9 1.3 0.6
H15 -0.442 -4.465 -0.465 49.7 -64.8 -24.6
H16 -1.955 -3.386 -2.150 0.0 -0.2 -0.2
H17 -1.443 -1.103 -2.468 0.1 0.0 0.0
H18 -0.093 -1.112 0.330 0.0 0.1 -0.3
H19 -0.486 0.963 -1.872 -0.1 0.0 -0.1
H20 0.785 0.286 1.665 -0.1 -0.2 -0.1
H21 1.938 1.979 3.005 -0.1 0.0 -0.1
H22 2.358 4.238 2.081 0.1 0.0 0.1
H23 1.607 4.780 -0.215 0.0 0.3 -0.3
H24 0.447 3.076 -1.569 0.0 0.0 0.3

CS(=O)(=O)c1ccc(CC#N)o1:

atom x y z Fx Fy Fz
C1 1.885 -0.042 2.452 -48.6 33.4 -57.4
S2 1.869 -1.189 1.114 -1.5 -0.1 -2.0
O3 3.155 -1.184 0.488 -0.1 -0.1 0.5
O4 1.273 -2.400 1.582 0.6 0.9 0.1
C5 0.789 -0.446 -0.039 0.0 -0.2 0.1
C6 1.036 0.097 -1.256 0.5 0.0 -0.3
C7 -0.236 0.515 -1.759 0.1 0.2 -0.6
C8 -1.142 0.195 -0.801 -0.2 0.0 0.1
C9 -2.620 0.348 -0.690 0.3 -0.5 0.3
C10 -3.164 1.011 -1.872 -0.3 0.4 -0.6
N11 -3.573 1.537 -2.816 0.0 0.0 0.2
O12 -0.539 -0.395 0.263 0.1 0.0 0.2
H13 0.871 0.070 2.826 -0.4 0.6 -1.3
H14 2.292 0.902 2.104 -1.1 0.3 -1.0
H15 2.473 -0.446 3.155 51.0 -34.8 61.2
H16 2.002 0.173 -1.723 -0.3 0.0 0.1
H17 -0.453 0.986 -2.702 0.1 -0.1 0.2
H18 -3.094 -0.628 -0.581 0.1 0.2 0.1
H19 -2.875 0.935 0.194 -0.1 -0.1 0.0

OCC(CO)CCCl:

atom x y z Fx Fy Fz
O1 -0.217 -0.218 -2.038 -190.7 -64.2 2.0
C2 -0.917 0.532 -1.066 -3.2 -1.2 0.4
C3 -0.240 0.529 0.307 0.4 0.5 -1.0
C4 0.940 1.485 0.332 1.9 -0.1 0.3
O5 1.859 1.091 -0.689 -1.4 -0.1 0.2
C6 0.183 -0.870 0.757 0.2 -0.8 -0.3
C7 -0.966 -1.853 0.717 -0.2 -0.2 -0.1
Cl8 -0.480 -3.425 1.418 0.0 0.1 0.0
H9 0.581 0.065 -2.030 193.6 65.8 -1.6
H10 -1.053 1.569 -1.393 0.3 -0.5 -0.4
H11 -1.907 0.084 -0.997 0.2 0.5 0.2
H12 -0.969 0.924 1.023 -0.2 0.0 -0.1
H13 1.428 1.456 1.311 -0.4 0.1 -0.4
H14 0.590 2.504 0.147 -0.2 0.0 0.0
H15 2.597 1.702 -0.696 -0.4 -0.2 0.2
H16 0.572 -0.815 1.775 -0.1 0.1 0.1
H17 0.987 -1.237 0.121 -0.1 0.2 0.2
H18 -1.281 -2.056 -0.302 0.1 0.0 0.2
H19 -1.816 -1.507 1.300 0.0 0.0 0.0